Effects of one substituent (computed, isolated molecules, 298.15 K, ±2 kJ/mol):

Bond dissociation enthalpy

substituent,molecule,product,bond dissociation enthalpy (kJ/mol)
methyl,CC(N)NC(=O)c1ccccc1,CC(N)NC(=O)c1[c]cccc1 + [H],463.1
H,NCNC(=O)c1ccccc1,NCNC(=O)c1[c]cccc1 + [H],463.2
formyl,NC(C=O)NC(=O)c1ccccc1,NC(C=O)NC(=O)c1[c]cccc1 + [H],465.3
acetoxy,CC(=O)OC(N)NC(=O)c1ccccc1,CC(=O)OC(N)NC(=O)c1[c]cccc1 + [H],465.5
carboxy,NC(NC(=O)c1ccccc1)C(=O)O,NC(NC(=O)c1[c]cccc1)C(=O)O + [H],466.3

Proton affinity

substituent,molecule,product,proton affinity (kJ/mol)
chloro,CC(C)(C)CNC(=O)CCl,CC(C)(C)CNC(=[OH+])CCl,877.5
H,CC(=O)NCC(C)(C)C,CC(=[OH+])NCC(C)(C)C,907.0
carbamoyl,CC(C)(C)CNC(=O)CC(N)=O,CC(C)(C)CNC(=[OH+])CC(N)=O,933.6
amino,CC(C)(C)CNC(=O)CN,CC(C)(C)CNC(=[OH+])CN,935.1
dimethylamino,CN(C)CC(=O)NCC(C)(C)C,CN(C)CC(=[OH+])NCC(C)(C)C,940.4

substituent,molecule,product,proton affinity (kJ/mol)
nitro,O=C(CC(O)CCl)C[N+](=O)[O-],O=[N+]([O-])CC(=[OH+])CC(O)CCl,814.2
trifluoromethyl,O=C(CC(O)CCl)CC(F)(F)F,OC(CCl)CC(=[OH+])CC(F)(F)F,827.4
2-furyl,O=C(Cc1ccco1)CC(O)CCl,OC(CCl)CC(=[OH+])Cc1ccco1,866.2
benzyl,O=C(CCc1ccccc1)CC(O)CCl,OC(CCl)CC(=[OH+])CCc1ccccc1,880.3
trimethylsilyl,C[Si](C)(C)CC(=O)CC(O)CCl,C[Si](C)(C)CC(=[OH+])CC(O)CCl,897.8